# Bond dissociation enthalpy by substituent, calculated (gas phase, 298.15 K, from a machine-learned potential, ±0.4 kcal/mol)

{"substituent": "H", "molecule": "COCCCl", "product": "[CH3] + [O]CCCl", "bond_dissociation_enthalpy_kcal_per_mol": 83.8}
{"substituent": "dimethylphosphino", "molecule": "CP(C)COCCCl", "product": "[CH2]P(C)C + [O]CCCl", "bond_dissociation_enthalpy_kcal_per_mol": 79.0}
{"substituent": "cyano", "molecule": "N#CCOCCCl", "product": "[CH2]C#N + [O]CCCl", "bond_dissociation_enthalpy_kcal_per_mol": 74.7}
{"substituent": "hydroxymethyl", "molecule": "OCCOCCCl", "product": "[CH2]CO + [O]CCCl", "bond_dissociation_enthalpy_kcal_per_mol": 87.3}
{"substituent": "trimethylsilyl", "molecule": "C[Si](C)(C)COCCCl", "product": "[CH2][Si](C)(C)C + [O]CCCl", "bond_dissociation_enthalpy_kcal_per_mol": 80.0}
{"substituent": "allyl", "molecule": "C=CCCOCCCl", "product": "[CH2]CC=C + [O]CCCl", "bond_dissociation_enthalpy_kcal_per_mol": 86.3}

{"substituent": "aminomethyl", "molecule": "CCCCCCN", "product": "CCC[CH]CCN + [H]", "bond_dissociation_enthalpy_kcal_per_mol": 98.6}
{"substituent": "benzyl", "molecule": "CCCCCCc1ccccc1", "product": "CCC[CH]CCc1ccccc1 + [H]", "bond_dissociation_enthalpy_kcal_per_mol": 98.9}
{"substituent": "bromo", "molecule": "CCCCCBr", "product": "CCC[CH]CBr + [H]", "bond_dissociation_enthalpy_kcal_per_mol": 95.9}
{"substituent": "acetamido", "molecule": "CCCCCNC(C)=O", "product": "CCC[CH]CNC(C)=O + [H]", "bond_dissociation_enthalpy_kcal_per_mol": 98.8}
{"substituent": "ethynyl", "molecule": "C#CCCCCC", "product": "C#CC[CH]CCC + [H]", "bond_dissociation_enthalpy_kcal_per_mol": 100.2}
{"substituent": "acetoxy", "molecule": "CCCCCOC(C)=O", "product": "CCC[CH]COC(C)=O + [H]", "bond_dissociation_enthalpy_kcal_per_mol": 99.5}
{"substituent": "phenyl", "molecule": "CCCCCc1ccccc1", "product": "CCC[CH]Cc1ccccc1 + [H]", "bond_dissociation_enthalpy_kcal_per_mol": 99.3}
{"substituent": "chloro", "molecule": "CCCCCCl", "product": "CCC[CH]CCl + [H]", "bond_dissociation_enthalpy_kcal_per_mol": 98.2}

{"substituent": "ethyl", "molecule": "CCC1CCN(C(C)(C)C)CC1", "product": "CC[C]1CCN(C(C)(C)C)CC1 + [H]", "bond_dissociation_enthalpy_kcal_per_mol": 97.6}
{"substituent": "H", "molecule": "CC(C)(C)N1CCCCC1", "product": "CC(C)(C)N1CC[CH]CC1 + [H]", "bond_dissociation_enthalpy_kcal_per_mol": 99.2}
{"substituent": "cyano", "molecule": "CC(C)(C)N1CCC(C#N)CC1", "product": "CC(C)(C)N1CC[C](C#N)CC1 + [H]", "bond_dissociation_enthalpy_kcal_per_mol": 90.6}
{"substituent": "dimethylamino", "molecule": "CN(C)C1CCN(C(C)(C)C)CC1", "product": "CN(C)[C]1CCN(C(C)(C)C)CC1 + [H]", "bond_dissociation_enthalpy_kcal_per_mol": 92.0}
{"substituent": "cyclopropyl", "molecule": "CC(C)(C)N1CCC(C2CC2)CC1", "product": "CC(C)(C)N1CC[C](C2CC2)CC1 + [H]", "bond_dissociation_enthalpy_kcal_per_mol": 96.4}
{"substituent": "acetamido", "molecule": "CC(=O)NC1CCN(C(C)(C)C)CC1", "product": "CC(=O)N[C]1CCN(C(C)(C)C)CC1 + [H]", "bond_dissociation_enthalpy_kcal_per_mol": 95.2}
{"substituent": "aminomethyl", "molecule": "CC(C)(C)N1CCC(CN)CC1", "product": "CC(C)(C)N1CC[C](CN)CC1 + [H]", "bond_dissociation_enthalpy_kcal_per_mol": 97.7}
{"substituent": "methoxy", "molecule": "COC1CCN(C(C)(C)C)CC1", "product": "CO[C]1CCN(C(C)(C)C)CC1 + [H]", "bond_dissociation_enthalpy_kcal_per_mol": 95.1}